## Torsional profiles of CP(C)/C=C/CBr (computed, isolated molecules, the rest relaxed at each angle, atoms numbered as in the SMILES, hydrogens last, machine-learned potential, ±0.004 eV)

| C4-C5-C6-Br7 angle (degrees) | relative energy (eV) |
| --- | --- |
| 0 | 0.037 |
| 60 | 0.103 |
| 120 | 0.000 |
| 180 | 0.130 |
| 240 | 0.000 |
| 300 | 0.103 |